# Proton affinities of CC(=O)C1CC(=O)N(c2ccccc2)C1 (computed, isolated molecules, 298.15 K, machine-learned potential, ±3 kJ/mol)

ion formed,atom,proton affinity (kJ/mol)
CC(=O)C1CC(=[OH+])N(c2ccccc2)C1,O,917.0
CC(=[OH+])C1CC(=O)N(c2ccccc2)C1,O,833.2